Distorted molecules, calculated positions (Å), displacements from the relaxed shape (Å), forces (eV/Å, ±0.009) and work on the way back, half of force times distance (eV). Atoms in the order of the SMILES, hydrogens last

## COC[C@H](O)CC#N

17
positions, displacements, forces, work
C -0.92 2.10 0.85 -0.02 -0.02 -0.04 0.81 0.73 3.24 0.08
O -0.01 1.16 0.42 -0.02 0.02 -0.02 0.70 -1.04 -0.49 0.01
C -0.46 -0.17 0.65 0.02 0.00 0.00 -1.28 0.58 0.01 0.01
C 0.59 -1.10 0.15 -0.02 0.02 -0.04 1.41 -0.83 1.87 0.06
O 1.82 -0.90 0.92 0.01 -0.02 0.02 -0.68 0.84 -0.63 0.02
C 0.89 -0.97 -1.32 0.01 0.01 0.00 -0.22 -0.93 0.86 0.01
C -0.25 -1.33 -2.07 0.05 0.01 0.04 -5.80 -1.30 -3.82 0.23
N -1.27 -1.59 -2.69 -0.02 0.03 0.00 4.44 1.03 2.74 0.03
H -1.12 2.00 1.97 -0.03 -0.03 0.01 0.24 0.00 -1.31 0.01
H -0.46 3.07 0.73 0.00 -0.02 0.05 -0.02 0.32 -0.26 0.01
H -1.85 2.06 0.38 0.00 0.02 0.03 -1.56 -0.18 -1.17 0.02
H -0.66 -0.30 1.73 0.01 0.03 0.01 0.19 -0.13 -0.50 0.00
H -1.42 -0.32 0.09 -0.02 0.01 0.00 0.56 -0.06 0.36 0.01
H 0.32 -2.14 0.45 0.01 0.00 0.04 -0.17 0.50 -0.60 0.01
H 1.93 0.07 0.95 0.02 -0.01 0.00 0.05 -0.59 0.05 0.00
H 1.18 0.00 -1.57 0.02 -0.04 -0.03 0.45 1.73 -0.26 0.03
H 1.69 -1.62 -1.58 -0.02 0.02 0.01 0.88 -0.67 -0.10 0.02

Sum of the work: 0.55 eV. Energy above the relaxed shape: 0.50 eV

## C[Si](C)(C)O/C=C/CC#N

23
positions, displacements, forces, work
C -1.08 1.84 1.07 0.00 0.00 0.00 -0.37 -0.31 0.51 0.00
Si 0.56 0.99 0.97 0.00 0.00 0.00 -1.60 -0.35 1.23 0.00
C 1.32 1.90 -0.35 -0.28 0.16 0.03 5.79 -3.31 -0.45 1.08
C 1.44 0.99 2.60 0.00 0.00 0.00 0.20 0.06 -0.15 0.00
O 0.32 -0.63 0.63 0.00 0.00 0.00 0.21 0.20 -0.09 0.00
C -0.30 -1.07 -0.49 0.00 0.00 0.00 -0.02 -0.01 -0.05 0.00
C -0.49 -2.37 -0.72 0.00 0.00 0.00 -0.01 -0.01 -0.02 0.00
C -1.18 -2.90 -1.95 0.00 0.00 0.00 0.02 0.02 0.03 0.00
C -1.62 -1.85 -2.86 0.00 0.00 0.00 0.02 -0.06 0.05 0.00
N -1.96 -1.00 -3.57 0.00 0.00 0.00 -0.02 0.05 -0.05 0.00
H -1.72 1.37 1.81 0.00 0.00 0.00 -0.16 0.09 0.02 0.00
H -1.61 1.82 0.11 0.00 0.00 0.00 0.04 -0.02 -0.02 0.00
H -0.95 2.89 1.34 0.00 0.00 0.00 0.04 -0.02 -0.01 0.00
H 1.82 2.79 -0.16 0.00 0.00 0.00 0.12 2.04 0.25 0.00
H 1.09 1.70 -1.35 0.00 0.00 0.00 -1.12 0.22 -1.78 0.00
H 2.55 1.21 -0.48 0.00 0.00 0.00 -3.10 1.43 0.58 0.00
H 2.39 0.45 2.53 0.00 0.00 0.00 0.01 0.01 0.03 0.00
H 0.84 0.51 3.36 0.00 0.00 0.00 -0.04 -0.01 -0.05 0.00
H 1.66 2.01 2.92 0.00 0.00 0.00 -0.01 -0.02 -0.01 0.00
H -0.65 -0.32 -1.19 0.00 0.00 0.00 0.00 0.00 0.01 0.00
H -0.14 -3.09 -0.01 0.00 0.00 0.00 0.00 0.00 0.00 0.00
H -0.51 -3.57 -2.50 0.00 0.00 0.00 0.00 0.00 -0.01 0.00
H -2.05 -3.50 -1.67 0.00 0.00 0.00 -0.01 0.00 0.00 0.00

Sum of the work: 1.08 eV. Energy above the relaxed shape: 1.50 eV